Computed reaction enthalpies from bond strengths (isolated molecules, 298.15 K, bond dissociation enthalpies in kJ/mol, ±2 kJ/mol):

CC(C)(C=O)CO + OO (hydrogen peroxide) → O (water) + CC(C)(CO)C(=O)O: ΔH -367 kJ/mol
  broken: H-C in CC(C)(C=O)CO 376, O-O in OO (hydrogen peroxide) 210
  formed: H-O in O (water) 496, C-O in CC(C)(CO)C(=O)O 457

CC(C)(C=O)C[N+](=O)[O-] + CCl (chloromethane) → CC[N+](=O)[O-] + CC(C)(Cl)C=O: ΔH -14 kJ/mol
  broken: C-C in CC(C)(C=O)C[N+](=O)[O-] 318, C-Cl in CCl (chloromethane) 350
  formed: C-C in CC[N+](=O)[O-] 381, C-Cl in CC(C)(Cl)C=O 301

CC(C)(CBr)C(F)(F)F + C (methane) → CC(F)(F)F + CC(C)CBr: ΔH 7 kJ/mol
  broken: C-C in CC(C)(CBr)C(F)(F)F 386, C-H in C (methane) 438
  formed: C-C in CC(F)(F)F 430, C-H in CC(C)CBr 387